Geometry, computed (isolated molecules, Å, at the energy minimum)

18
C5H11NS
H -0.6573 2.3501 -1.4836
C -0.2835 -0.5307 -1.5214
H 1.5711 0.1477 -0.6161
N -0.1296 0.4656 0.5965
S 0.6617 2.1231 -1.4384
H 1.6232 0.6666 1.7698
H -1.0238 -1.0915 1.6897
H 0.0893 1.0459 2.5816
H 0.7588 2.1740 1.3941
C 0.6294 1.1229 1.6399
C 0.5223 0.4799 -0.7025
H -0.5222 -2.5307 -0.6301
C -0.8499 -1.5062 -0.4690
H 0.6223 -1.4354 1.1295
C -0.3325 -0.9541 0.8600
H -1.0853 -0.0161 -2.0467
H -1.9372 -1.4965 -0.4866
H 0.3432 -1.0147 -2.2668
SMILES: CN1CCC[C@H]1S

31
C12H18O
H -2.1011 -0.7464 1.7126
H -0.9882 2.0207 -1.9249
H -0.1053 0.2026 -0.3916
C -1.2579 -0.9179 1.0385
C -0.0758 -1.4548 1.8497
H -2.0307 4.7626 -1.5310
C -2.1335 0.9030 -0.4815
H 0.2349 -0.6987 2.5737
C 1.0997 -1.8294 0.9877
C 2.1185 -3.3147 -0.6348
H -2.6920 2.4982 -1.8251
H 2.0659 -4.2092 -1.2397
H 4.1863 -0.7326 0.0812
C 3.2511 -2.5073 -0.6812
H -0.3986 -2.3286 2.4192
H 4.0799 -2.7683 -1.3237
C -1.1820 4.3995 -0.9426
H -0.6085 1.1315 1.0067
C 2.2409 -1.0314 0.9342
H -2.9674 1.0902 0.1989
H 0.1777 -3.6111 0.2247
C -0.9386 0.3710 0.2961
C 1.0546 -2.9764 0.1926
H -1.5783 -1.6814 0.3237
H -0.3203 4.2881 -1.6082
H -0.9457 5.1263 -0.1709
H 2.2911 -0.1386 1.5446
C 3.3098 -1.3648 0.1075
H -2.4703 0.1536 -1.2026
C -1.8261 2.1785 -1.2323
O -1.4898 3.1860 -0.3016
SMILES: COCCCCCc1ccccc1

17
C5H6F3NO2
H 1.0712 -1.9184 -1.9669
O 1.4172 -0.4344 1.2212
F -0.1693 0.7198 3.4794
C -0.4718 0.9123 1.1262
H 2.2142 -1.3359 -0.7347
C 0.5366 -0.0282 0.4785
C -0.6260 0.2085 -1.6975
H -0.2686 1.0248 -2.3255
F -2.1646 1.0574 2.7519
O -0.7552 2.0010 0.7059
H -0.9593 -0.6078 -2.3366
N 0.4344 -0.2802 -0.8373
F -1.2421 -0.8693 2.4784
H 1.9782 -0.4188 -2.2390
C 1.4906 -1.0364 -1.4843
C -1.0155 0.4437 2.4977
H -1.4699 0.5619 -1.1175
SMILES: CN(C)C(=O)C(=O)C(F)(F)F

35
C15H20
H -2.6133 -3.2974 -0.2957
H -1.6122 0.2277 -1.0556
C 1.2121 2.2475 -2.2969
C 1.9671 1.5067 -1.3927
H 0.4986 2.4913 1.4846
C -0.1515 -1.1572 0.7395
H -0.3940 3.6530 -2.5387
C 1.7754 -0.5734 1.3356
H -0.9632 -1.2143 -1.8391
C -1.5158 -1.5115 0.2441
H 1.5349 -2.4796 0.1707
C -1.7089 -0.8565 -1.1282
C 1.7185 1.5742 -0.0221
H -2.6979 -1.0943 -1.5239
H 2.7630 0.8680 -1.7552
H -0.8411 3.8113 -0.1079
H 3.4652 0.4734 0.5164
C 2.4940 0.7250 0.9482
H -2.4450 -1.4398 2.2020
C 0.1937 3.0753 -1.8396
C 0.6997 2.4183 0.4235
H 2.4119 -1.1387 2.0195
H 2.6877 1.2979 1.8581
H -3.5708 -1.2353 0.8547
H 1.4219 2.1800 -3.3554
H -0.8740 -3.4189 -0.5755
H -2.4995 0.0909 1.3187
C 1.2215 -1.4350 0.1542
C -2.5705 -0.9926 1.2152
H -0.1384 0.0599 2.6053
H 1.4031 -1.0182 -0.8370
C -1.6338 -3.0304 0.1036
C 0.3301 -0.4493 1.7730
H -1.5111 -3.5206 1.0698
C -0.0572 3.1626 -0.4736
SMILES: CC(C)(C)C1=C[C@H](Cc2ccccc2)C1

31
C11H16O3S
O 4.8137 0.4870 1.0525
C -1.8911 -0.5711 -1.9602
C 3.6005 -1.7873 0.6953
H 4.2447 -2.1110 -0.1177
H -2.0845 2.8508 -2.4599
C -1.7945 1.2737 -0.2374
H -1.1158 -2.0187 3.0120
H -0.4771 1.0298 -1.9034
O 2.9782 0.3647 -0.6029
H 1.3230 -1.5189 3.1595
C 0.4169 0.7748 0.8265
H -2.9517 -0.7490 -1.7674
C 0.6785 -0.9772 2.4826
C -0.9478 0.4992 0.7329
O 2.5673 0.3202 1.8315
H -1.3156 -1.2409 -1.3222
H 0.8707 1.5539 0.2315
H -2.1455 1.5662 -3.6688
H -1.5928 2.3405 -0.1168
C 1.2038 0.0295 1.6870
H 2.5916 -2.1641 0.5505
H -3.4093 1.6846 -2.4457
C -0.6824 -1.2433 2.3966
H 4.0076 -2.0908 1.6545
C -1.4847 -0.5152 1.5245
C -2.3383 1.8033 -2.6228
H -2.5429 -0.7311 1.4610
H -1.6908 -0.8369 -2.9978
S 3.5634 -0.0304 0.6323
H -2.8518 1.1194 -0.0067
C -1.5433 0.8886 -1.7010
SMILES: CC(C)Cc1cccc(OS(C)(=O)=O)c1

23
C8H13NS
H 1.8207 -1.1729 -0.9620
H 1.7285 0.8452 2.1992
H 1.3308 -1.3931 3.0425
C 1.0430 -1.1742 2.0170
H -0.7554 1.6868 -1.8580
H -2.1490 -0.8651 -1.8769
S -0.7218 -0.7623 1.9755
C -1.6175 1.0429 0.0219
H 2.7859 -0.1563 1.1971
H 1.2578 0.1757 -1.9662
H 1.2285 -2.0592 1.4069
C 1.0816 -0.3756 -1.0443
C -0.5304 0.0436 0.3802
N -1.2867 -0.3356 -1.9183
H -2.5884 0.6745 0.3612
C 1.7447 0.0564 1.4467
H 1.0685 1.5708 0.0390
H -0.5114 -1.9234 -0.7661
C -0.3797 -0.8522 -0.9001
C 0.9541 0.5026 0.2235
C -1.5714 1.0486 -1.5119
H -2.4886 1.4019 -1.9768
H -1.4439 2.0208 0.4700
SMILES: C1C[C@]23SCC[C@H]2C[C@@H]3N1